# Enthalpies of isomers, calculated (gas phase, 298.15 K)

## C9H17BO2 (±0.9 kJ/mol)

isomer                             enthalpy above the lowest of these (kJ/mol)
OB(O)[C@@H]1CC[C@@H]2CCC[C@H]2C1   10.8
OB(O)[C@@H]1CC[C@H]2CCC[C@H]2C1    5.6
OB(O)[C@@H]1CC[C@H]2CCC[C@@H]2C1   0.0
OB(O)[C@@H]1CC[C@@H]2CCC[C@@H]2C1  17.2

## C9H13NO (±0.9 kJ/mol)

isomer                             enthalpy above the lowest of these (kJ/mol)
N#CC[C@@H]1CC[C@H]([C@@H]2CO2)C1   0.9
N#CC[C@@H]1CC[C@@H]([C@H]2CO2)C1   0.1
N#CC[C@@H]1CC[C@H]([C@H]2CO2)C1    0.6
N#CC[C@@H]1CC[C@@H]([C@@H]2CO2)C1  0.0

## C13H13F3O (±1.1 kJ/mol)

isomer                                  enthalpy above the lowest of these (kJ/mol)
O=C1CC[C@@H](C(F)(F)F)C[C@@H]1c1ccccc1  0.0
O=C1CC[C@@H](C(F)(F)F)C[C@H]1c1ccccc1   0.4

## C4H3ClO4 (±1.7 kJ/mol)

isomer               enthalpy above the lowest of these (kJ/mol)
CC(=O)OC(=O)C(=O)Cl  15.0
O=C(Cl)CC(=O)C(=O)O  0.0
O=C(O)C(=O)C(=O)CCl  65.8
O=C(O)CC(=O)C(=O)Cl  2.5

## C7H10OSSi (±1.9 kJ/mol)

isomer              enthalpy above the lowest of these (kJ/mol)
SC[SiH2]Oc1ccccc1   0.0
C=C[SiH2]OCc1cccs1  96.8

## C14H21N3O2S2 (±1.3 kJ/mol)

isomer                                               enthalpy above the lowest of these (kJ/mol)
C#CC[C@@]1([C@@H](O)c2nnsn2)C[C@@H](SC)CC[C@H]1CCO   4.3
C#CC[C@@]1([C@@H](O)c2nnsn2)C[C@H](SC)CC[C@@H]1CCO   18.8
C#CC[C@@]1([C@@H](O)c2nnsn2)C[C@@H](SC)CC[C@@H]1CCO  9.3
C#CC[C@@]1([C@@H](O)c2nnsn2)C[C@H](SC)CC[C@H]1CCO    0.0

## C17H26N4O2S (±1.4 kJ/mol)

isomer                                                 enthalpy above the lowest of these (kJ/mol)
CCC(=O)N[C@@H]1C[C@H]2CSCC[C@@]2(N(C)c2cccc(NO)n2)C1   0.0
CCC(=O)N[C@@H]1C[C@@H]2CSCC[C@]2(N(C)c2cccc(NO)n2)C1   2.7
CCC(=O)N[C@@H]1C[C@@H]2CSCC[C@@]2(N(C)c2cccc(NO)n2)C1  19.0
CCC(=O)N[C@@H]1C[C@H]2CSCC[C@]2(N(C)c2cccc(NO)n2)C1    21.3

## C10H15FN2 (±2 kJ/mol)

isomer                         enthalpy above the lowest of these (kJ/mol)
NCC(CN)Cc1ccc(F)cc1            22.9
NC[C@@H](CF)Cc1ccc(N)cc1       0.0
CN(C)[C@@H](F)Cc1ccc(N)cc1     13.9
F[C@@H]1C[C@@H](Cn2cccc2)CCN1  15.5